**Vibrations of C#CCC/C(CF)=N/C, C7H10FN (calculated, gas phase, harmonic)**

Vibrational wavenumbers, cm⁻¹: 40, 65, 80, 108, 166, 188, 241, 299, 324, 339, 463, 508, 544, 595, 644, 650, 755, 834, 916, 994, 1008, 1038, 1074, 1086, 1099, 1149, 1208, 1242, 1282, 1302, 1356, 1385, 1396, 1434, 1478, 1489, 1493, 1495, 1524, 1717, 2176, 3009, 3047, 3060, 3066, 3072, 3104, 3106, 3133, 3137, 3465
Zero-point energy: 409.0 kJ/mol
Entropy at 298.15 K (vibrations below 60 cm^-1 counted as 60): 421.3 J/(mol K)
Rotational constants (GHz): 1.813, 1.300, 0.943